# Interaction energies, computed (gas phase, molecules kept rigid in the shapes that they have in contact, zero with the same shapes far apart, from a machine-learned potential, ±0.4 kJ/mol)

## C/N=C/[S@@](C)=O and CNC(C)=O (N-methylacetamide), O···H

distance (Å)  energy (kJ/mol)
1.45          -28
1.65          -53
1.85          -58
2.05          -55
2.25          -49
2.55          -39
2.85          -30
3.35          -20
3.85          -13
4.85          -7
5.85          -4
7.85          -2

## CS(=O)(=O)CBr and c1cnc[nH]1, S···N

distance (Å)  energy (kJ/mol)
2.98          -19
3.18          -34
3.38          -38
3.58          -36
3.78          -32
4.08          -25
4.38          -20
4.88          -13
5.38          -9
6.38          -4
7.38          -3
9.38          -1

## C[C@@](O)(F)C#N and C1CCOC1 (tetrahydrofuran), C···O

distance (Å)  energy (kJ/mol)
2.78          -16
2.98          -23
3.18          -25
3.38          -24
3.58          -22
3.88          -18
4.18          -14
4.68          -9
5.18          -6
6.18          -3
7.18          -1
9.18          0

## P/C=C/[C@@H]1CO1 and Br (hydrogen bromide), O···Br

distance (Å)  energy (kJ/mol)
2.81          -9
3.01          -24
3.21          -27
3.41          -25
3.61          -22
3.91          -16
4.21          -11
4.71          -6
5.21          -4
6.21          -1
7.21          -1
9.21          0

## [C-]#[N+]CC=C and CCO (ethanol), C···H

distance (Å)  energy (kJ/mol)
1.77          -11
1.97          -20
2.17          -22
2.37          -21
2.57          -19
2.87          -15
3.17          -12
3.67          -8
4.17          -5
5.17          -3
6.17          -1
8.17          -1

## C#COC and CCO (ethanol), C···H

distance (Å)  energy (kJ/mol)
1.95          -11
2.15          -18
2.35          -20
2.55          -19
2.75          -17
3.05          -14
3.35          -10
3.85          -6
4.35          -4
5.35          -1
6.35          0
8.35          0